# Calculated tautomeric equilibria (gas phase, 298.15 K, from a machine-learned potential, ±0.4 kcal/mol)

tautomer A	tautomer B	ΔH (A to B) (kcal/mol)	ΔG (A to B) (kcal/mol)
COC(O)CC=O	COC(O)C=CO	6.4	6.5
COCC(O)CC=O	COCC(O)C=CO	7.2	7.6
CS(=O)C(O)CC=O	CS(=O)C(O)C=CO	4.5	5.2
CSC(O)CC=O	CSC(O)C=CO	8.8	8.6
N#CCC(O)CC=O	N#CCC(O)C=CO	9.5	9.6
NC(=O)C(O)CC=O	NC(=O)C(O)C=CO	8.3	8.8
NC(=O)C(O)CC=O	NC(O)C(=O)C=CO	13.5	14.1
NC(=O)C(O)CC=O	N=C(O)C(O)CC=O	12.6	13.5
NC(=O)C(O)CC=O	NC(O)=C(O)CC=O	24.9	25.0
O=CCC(O)B(O)O	OC=CC(O)B(O)O	11.2	10.8
O=CCC(O)Br	OC=CC(O)Br	9.5	9.0
O=CCC(O)CC(=O)O	O=C(O)CC(O)C=CO	5.9	6.3
O=CCC(O)CC(=O)O	OC=CC(O)C=C(O)O	33.1	33.3
O=CCC(O)CC(=O)O	O=CCC(O)C=C(O)O	22.9	23.3
O=CCC(O)CO	OC=CC(O)CO	7.4	7.9
O=CCC(O)Cl	OC=CC(O)Cl	7.6	7.5
O=CCC(O)S	OC=CC(O)S	5.9	5.8